**Computed electron affinities of radicals (gas phase, 298.15 K, from a machine-learned potential, ±0.5 kcal/mol)**

radical             anion                electron affinity (kcal/mol)
O[N]C(O)c1ncc(F)o1  O[N-]C(O)c1ncc(F)o1  33.8
[O]C(NO)c1ncc(F)o1  [O-]C(NO)c1ncc(F)o1  76.9